A relaxed molecule, computed positions (Å). Atoms in the order of the SMILES, hydrogens last

**N[C@H]1CC[C@@H]([SiH3])CC1**

{"atoms": ["N", "C", "C", "C", "C", "Si", "C", "C", "H", "H", "H", "H", "H", "H", "H", "H", "H", "H", "H", "H", "H", "H", "H"],
 "positions": [[-0.428, 1.688, 1.649], [-0.554, 0.229, 1.705], [-1.562, -0.227, 0.654], [-1.069, 0.018, -0.77], [0.29, -0.652, -1.008], [0.896, -0.382, -2.758], [1.307, -0.155, 0.026], [0.812, -0.401, 1.449], [0.216, 2.01, 2.36], [-1.32, 2.123, 1.846], [-0.908, -0.114, 2.686], [-2.515, 0.284, 0.819], [-1.746, -1.295, 0.792], [-0.972, 1.093, -0.934], [-1.808, -0.354, -1.482], [0.166, -1.735, -0.873], [1.088, 1.064, -3.009], [2.187, -1.071, -2.974], [-0.086, -0.901, -3.736], [1.468, 0.916, -0.117], [2.27, -0.649, -0.117], [0.735, -1.477, 1.623], [1.533, -0.013, 2.173]]}

Bonds of each atom but hydrogen, with their lengths:
N1: C2 1.466, H9 1.012, H10 1.012
C2: N1 1.466, C3 1.526, C8 1.526, H11 1.098
C3: C2 1.526, C4 1.527, H12 1.094, H13 1.092
C4: C3 1.527, C5 1.534, H14 1.092, H15 1.092
C5: C4 1.534, Si6 1.872, C7 1.533, H16 1.098
Si6: C5 1.872, H17 1.480, H18 1.479, H19 1.480
C7: C5 1.533, C8 1.527, H20 1.092, H21 1.092
C8: C2 1.526, C7 1.527, H22 1.093, H23 1.093

Angles: N1–C2–C3 109°, N1–C2–C8 109°, C3–C2–C8 111°, C2–C3–C4 112°, C3–C4–C5 111°, C4–C5–Si6 112°, C4–C5–C7 110°, Si6–C5–C7 112°, C5–C7–C8 111°, C2–C8–C7 112°